Bond lengths and angles, calculated (isolated molecules, atoms numbered as in the SMILES, hydrogens last):

O=C(Cc1ccccc1)[C@@H]1C[C@@H]2OCN[C@@H]2NCO1

bond: length (Å)
O1=C2: 1.209
C2-C3: 1.516
C3-C4: 1.510
C4:C5: 1.393
C5:C6: 1.391
C6:C7: 1.390
C7:C8: 1.391
C8:C9: 1.390
C2-C10: 1.531
C10-C11: 1.523
C11-C12: 1.514
C12-O13: 1.419
O13-C14: 1.419
C14-N15: 1.453
N15-C16: 1.465
C16-N17: 1.449
N17-C18: 1.429
C18-O19: 1.424
C9:C4: 1.396
O19-C10: 1.417
C16-C12: 1.547

angle: value (degrees)
O1-C2-C3: 122.2
O1-C2-C10: 121.3
C3-C2-C10: 116.4
C2-C3-C4: 110.0
C3-C4-C5: 121.4
C3-C4-C9: 119.6
C5-C4-C9: 118.9
C4-C5-C6: 120.6
C5-C6-C7: 120.1
C6-C7-C8: 119.7
C7-C8-C9: 120.1
C8-C9-C4: 120.6
C2-C10-C11: 112.7
C2-C10-O19: 106.9

O=C(Cc1ccccc1)[C@@H]1C[C@@H]2OCN[C@H]2NCO1

bond: length (Å)
O1=C2: 1.210
C2-C3: 1.515
C3-C4: 1.511
C4:C5: 1.393
C5:C6: 1.391
C6:C7: 1.390
C7:C8: 1.392
C8:C9: 1.390
C2-C10: 1.522
C10-C11: 1.532
C11-C12: 1.515
C12-O13: 1.422
O13-C14: 1.442
C14-N15: 1.440
N15-C16: 1.458
C16-N17: 1.444
N17-C18: 1.438
C18-O19: 1.425
C9:C4: 1.395
O19-C10: 1.422
C16-C12: 1.533

angle: value (degrees)
O1-C2-C3: 122.3
O1-C2-C10: 119.2
C3-C2-C10: 118.4
C2-C3-C4: 109.7
C3-C4-C5: 121.3
C3-C4-C9: 119.6
C5-C4-C9: 119.0
C4-C5-C6: 120.5
C5-C6-C7: 120.1
C6-C7-C8: 119.7
C7-C8-C9: 120.1
C8-C9-C4: 120.6
C2-C10-C11: 109.0
C2-C10-O19: 108.9

O=C(Cc1ccccc1)[C@@H]1C[C@H]2OCN[C@@H]2NCO1

bond: length (Å)
O1=C2: 1.210
C2-C3: 1.516
C3-C4: 1.509
C4:C5: 1.396
C5:C6: 1.390
C6:C7: 1.392
C7:C8: 1.390
C8:C9: 1.392
C2-C10: 1.527
C10-C11: 1.528
C11-C12: 1.512
C12-O13: 1.418
O13-C14: 1.417
C14-N15: 1.458
N15-C16: 1.462
C16-N17: 1.449
N17-C18: 1.427
C18-O19: 1.436
C9:C4: 1.393
O19-C10: 1.418
C16-C12: 1.542

angle: value (degrees)
O1-C2-C3: 122.3
O1-C2-C10: 120.8
C3-C2-C10: 116.8
C2-C3-C4: 110.9
C3-C4-C5: 119.7
C3-C4-C9: 121.4
C5-C4-C9: 118.9
C4-C5-C6: 120.6
C5-C6-C7: 120.1
C6-C7-C8: 119.7
C7-C8-C9: 120.1
C8-C9-C4: 120.7
C2-C10-C11: 111.9
C2-C10-O19: 108.4

O=C(Cc1ccccc1)C1CCC1

bond: length (Å)
O1=C2: 1.212
C2-C3: 1.521
C3-C4: 1.506
C4:C5: 1.393
C5:C6: 1.391
C6:C7: 1.390
C7:C8: 1.392
C8:C9: 1.389
C2-C10: 1.504
C10-C11: 1.540
C11-C12: 1.544
C12-C13: 1.543
C9:C4: 1.396
C13-C10: 1.559

angle: value (degrees)
O1-C2-C3: 121.2
O1-C2-C10: 121.9
C3-C2-C10: 116.9
C2-C3-C4: 111.5
C3-C4-C5: 121.5
C3-C4-C9: 119.7
C5-C4-C9: 118.8
C4-C5-C6: 120.7
C5-C6-C7: 120.1
C6-C7-C8: 119.6
C7-C8-C9: 120.1
C8-C9-C4: 120.7
C2-C10-C11: 118.4
C2-C10-C13: 115.8

O=C(Cc1ccccc1)[C@@H]1CC[C@@H]2CCO[C@H]2N1

bond: length (Å)
O1=C2: 1.212
C2-C3: 1.519
C3-C4: 1.513
C4:C5: 1.396
C5:C6: 1.389
C6:C7: 1.392
C7:C8: 1.390
C8:C9: 1.392
C2-C10: 1.535
C10-C11: 1.537
C11-C12: 1.532
C12-C13: 1.514
C13-C14: 1.522
C14-C15: 1.548
C15-O16: 1.436
O16-C17: 1.407
C17-N18: 1.442
C9:C4: 1.393
N18-C10: 1.460
C17-C13: 1.510

angle: value (degrees)
O1-C2-C3: 120.2
O1-C2-C10: 120.7
C3-C2-C10: 119.0
C2-C3-C4: 110.0
C3-C4-C5: 120.0
C3-C4-C9: 121.1
C5-C4-C9: 119.0
C4-C5-C6: 120.5
C5-C6-C7: 120.2
C6-C7-C8: 119.6
C7-C8-C9: 120.1
C8-C9-C4: 120.7
C2-C10-C11: 114.4
C2-C10-N18: 112.7

O=C(Cc1ccccc1)[C@@H]1CC[C@H]2CCO[C@@H]2N1

bond: length (Å)
O1=C2: 1.212
C2-C3: 1.518
C3-C4: 1.511
C4:C5: 1.393
C5:C6: 1.391
C6:C7: 1.391
C7:C8: 1.391
C8:C9: 1.390
C2-C10: 1.523
C10-C11: 1.540
C11-C12: 1.531
C12-C13: 1.514
C13-C14: 1.520
C14-C15: 1.541
C15-O16: 1.440
O16-C17: 1.407
C17-N18: 1.442
C9:C4: 1.395
N18-C10: 1.469
C17-C13: 1.510

angle: value (degrees)
O1-C2-C3: 121.4
O1-C2-C10: 119.5
C3-C2-C10: 119.1
C2-C3-C4: 110.1
C3-C4-C5: 121.2
C3-C4-C9: 119.6
C5-C4-C9: 119.2
C4-C5-C6: 120.4
C5-C6-C7: 120.2
C6-C7-C8: 119.7
C7-C8-C9: 120.1
C8-C9-C4: 120.5
C2-C10-C11: 108.5
C2-C10-N18: 111.5